# Isomers, computed (gas phase, 298.15 K, ±0.2 kcal/mol)

## C6H10BClO2

| isomer | relative enthalpy (kcal/mol) |
| --- | --- |
| OB(O)[C@H]1CCC=C[C@H]1Cl | 0.1 |
| OB(O)[C@H]1CCC=C[C@@H]1Cl | 0.0 |

## C10H18F3NO3

| isomer | relative enthalpy (kcal/mol) |
| --- | --- |
| CO[C@H]1CC[C@H](CN)CO[C@@H](OC(F)(F)F)C1 | 2.0 |
| CO[C@H]1CC[C@@H](CN)CO[C@H](OC(F)(F)F)C1 | 1.4 |
| CO[C@H]1CC[C@@H](CN)CO[C@@H](OC(F)(F)F)C1 | 0.0 |
| CO[C@H]1CC[C@H](CN)CO[C@H](OC(F)(F)F)C1 | 0.1 |